**Vibrations of CN[C@H]1CC[C@H](Oc2ccns2)C[C@H]1S[C@@H](C)Oc1ncns1, C14H20N4O2S3 (calculated, isolated molecules, harmonic)**

Vibrational wavenumbers, cm⁻¹: 18, 28, 37, 44, 51, 60, 80, 99, 115, 131, 149, 159, 177, 207, 228, 234, 242, 258, 272, 282, 301, 311, 333, 370, 388, 412, 449, 460, 473, 519, 542, 564, 580, 598, 614, 621, 638, 657, 690, 738, 760, 767, 793, 795, 803, 813, 834, 848, 878, 897, 917, 919, 921, 922, 966, 988, 1019, 1042, 1046, 1062, 1075, 1084, 1089, 1091, 1136, 1148, 1149, 1175, 1206, 1214, 1222, 1229, 1235, 1256, 1262, 1276, 1286, 1300, 1308, 1313, 1337, 1340, 1350, 1354, 1369, 1372, 1392, 1404, 1416, 1421, 1458, 1479, 1483, 1488, 1488, 1494, 1496, 1503, 1508, 1514, 1540, 1557, 1568, 2984, 2990, 3021, 3033, 3037, 3042, 3048, 3070, 3073, 3095, 3099, 3108, 3108, 3118, 3131, 3145, 3195, 3224, 3233, 3469
Zero-point energy: 902 kJ/mol
Entropy at 298.15 K (vibrations below 60 cm^-1 counted as 60): 661.3 J/(mol K)
Rotational constants (GHz): 0.360, 0.099, 0.089